Calculated reaction enthalpies from bond strengths (gas phase, 298.15 K, bond dissociation enthalpies in kJ/mol, ±1.9 kJ/mol)

O=CCCCl + methane (C) -> CC(Cl)CC=O + hydrogen ([H][H]): ΔH 39.5 kJ/mol
  broken: C-H in O=CCCCl 410.5, C-H in methane (C) 438.0
  formed: C-C in CC(Cl)CC=O 373.6, H-H in hydrogen ([H][H]) 435.4

CS(=O)(=O)CC(N)CO + hydrogen fluoride (F) -> CS(=O)(=O)CC(N)CF + water (O): ΔH 4.8 kJ/mol
  broken: C-O in CS(=O)(=O)CC(N)CO 405.5, F-H in hydrogen fluoride (F) 570.3
  formed: C-F in CS(=O)(=O)CC(N)CF 474.6, O-H in water (O) 496.4